**Calculated reaction energies (gas phase, 298.15 K, machine-learned potential, ±0.6 kcal/mol)**

| reaction | reaction enthalpy (kcal/mol) |
| --- | --- |
| CSC(=O)C=CCO + C (methane) ⇌ C=CC(=O)SC + CCO (ethanol) | 5.0 |
| CSC(=O)C=CCO + Br (hydrogen bromide) ⇌ CSC(=O)C(Br)CCO | -14.0 |
| CSC(=O)C=CCO + OO (hydrogen peroxide) ⇌ CS(=O)C(=O)C=CCO + O (water) | -42.0 |
| CSC(=O)C=CCO + ClCl (chlorine) ⇌ O=C(C=CCO)SCCl + Cl (hydrogen chloride) | -25.0 |
| CSC(O)C=CC=O + CN (methylamine) ⇌ CN=CC=CC(O)SC + O (water) | -5.2 |
| CSC(O)C=CC=O + C=CC=C (1,3-butadiene) ⇌ CSC(O)C1CC=CCC1C=O | -37.0 |
| CSC(O)C=CC=O + C (methane) ⇌ C=CC(O)SC + CC=O (acetaldehyde) | 6.7 |
| CSC(O)C=CC=O + Cl (hydrogen chloride) ⇌ CSC(O)CC(Cl)C=O | -10.5 |
| C[Si](C)(C)C(=O)C=CC(O)CF + CN (methylamine) ⇌ CN=C(C=CC(O)CF)[Si](C)(C)C + O (water) | -3.0 |
| C[Si](C)(C)C(=O)C=CC(O)CF + ClCl (chlorine) ⇌ C[Si](C)(C)C(=O)C=CC(O)C(F)Cl + Cl (hydrogen chloride) | -29.9 |
| C[Si](C)(C)C(=O)C=CC(O)CF ⇌ C[Si](C)(C)C(=O)C=CC=CF + O (water) | 5.3 |
| C[Si](C)(C)C(=O)C=CC(O)CF + O (water) ⇌ C[Si](C)(C)C(=O)CC(O)C(O)CF | -12.8 |
| C[Si](C)(C)C(=O)C=CC(O)F + [H][H] (hydrogen) ⇌ C[Si](C)(C)C(O)C=CC(O)F | -18.6 |
| C[Si](C)(C)C(=O)C=CC(O)F + CN (methylamine) ⇌ CN=C(C=CC(O)F)[Si](C)(C)C + O (water) | -3.8 |
| C[Si](C)(C)C(=O)C=CC(O)F ⇌ C[Si](C)(C)C(=O)C=CC(=O)F + [H][H] (hydrogen) | 7.4 |
| C[Si](C)(C)C(=O)C=CC(O)F + Cl (hydrogen chloride) ⇌ C[Si](C)(C)C(=O)C(Cl)CC(O)F | -16.1 |